## Calculated tautomeric equilibria (gas phase, 298.15 K, ±0.7 kcal/mol)

| tautomer A | tautomer B | ΔH (A to B) (kcal/mol) | ΔG (A to B) (kcal/mol) | B at equilibrium (%) |
| --- | --- | --- | --- | --- |
| NCC1=NC(=Cc2ccccc2)C=CN1 | NCc1nccc(Cc2ccccc2)n1 | -12.0 | -12.2 | >99 |
| NCC1=NC=CC(=Cc2ccccc2)N1 | NCc1nccc(Cc2ccccc2)n1 | -10.7 | -11.2 | >99 |